Heats of reaction (calculated, isolated molecules, 298.15 K, ±3 kJ/mol):

reaction: type | heat of reaction (kJ/mol) | ΔG (kJ/mol)
- COc1cnccc1S + nitric acid, O[N+](=O)[O-] = COc1cnc([N+](=O)[O-])cc1S + water, O: nitration of the aromatic ring with nitric acid | -122 | -116
- COc1cnccc1S + chlorine, ClCl = COc1cncc(Cl)c1S + hydrogen chloride, Cl: chlorination of the aromatic ring | -119 | -116
- Nc1ccc(CS)cc1 + chlorine, ClCl = Nc1ccc(C(S)Cl)cc1 + hydrogen chloride, Cl: chlorination of a saturated carbon | -117 | -113
- Nc1ccc(CS)cc1 + nitric acid, O[N+](=O)[O-] = Nc1ccc(CS)c([N+](=O)[O-])c1 + water, O: nitration of the aromatic ring with nitric acid | -122 | -113